One bond to hydrogen stretched or pressed: calculated positions (Å) and forces (eV/Å, ±0.009); atoms in the order of the SMILES, hydrogens last

molecule	bond	relaxed length (Å)	length (Å)	force on H, away from its neighbour (eV/Å)	energy above the relaxed shape (eV)
C#CC/C=C/C=C/C=C\Br	C4–H14	1.084	1.410	-4.635	1.018
CC(=O)C/C(C)=C\OC(F)(F)F	C4–H16	1.088	1.002	3.734	0.149
C=C(C)BCC(F)F	C3–H11	1.090	1.416	-4.470	0.989
O=C/C=C\C=N\c1ccco1	C5–H15	1.087	1.195	-2.686	0.162
CC#CC#CCCC	C1–H10	1.088	0.957	6.403	0.367
N#Cc1ccc([C@H]2[C@H]3CCC[C@H]32)cc1	C10–H22	1.088	1.196	-2.632	0.158
N#C[C@H](CCl)c1ccc(Cl)cc1	C7–H16	1.081	1.405	-4.772	1.042
C[Si](C)(C)/C=C/C=C\[N+](=O)[O-]	C5–H21	1.090	1.309	-3.912	0.526

**C#CC/C=C/C=C/C=C\Br**

atom x y z Fx Fy Fz
C1 1.408 2.214 3.041 -0.009 -0.003 0.037
C2 1.655 2.342 1.869 -0.033 -0.051 -0.048
C3 1.948 2.486 0.446 0.096 0.089 -0.300
C4 1.252 1.486 -0.436 0.754 0.356 -3.747
C5 0.422 0.523 -0.014 0.077 0.009 -0.510
C6 -0.220 -0.413 -0.909 -0.059 -0.077 -0.019
C7 -1.056 -1.387 -0.496 0.000 0.013 0.006
C8 -1.685 -2.309 -1.410 0.008 0.001 0.006
C9 -2.525 -3.302 -1.098 0.006 0.013 0.023
Br10 -3.069 -3.701 0.660 0.005 0.005 -0.002
H11 1.195 2.108 4.076 0.005 0.005 -0.007
H12 3.028 2.406 0.297 -0.002 0.004 -0.006
H13 1.677 3.495 0.127 0.008 -0.014 0.001
H14 1.524 1.608 -1.814 -0.903 -0.416 4.527
H15 0.213 0.428 1.046 0.045 0.060 0.019
H16 -0.009 -0.313 -1.970 0.021 0.030 0.035
H17 -1.273 -1.493 0.560 -0.006 -0.008 0.009
H18 -1.459 -2.193 -2.465 0.002 0.002 -0.006
H19 -2.962 -3.958 -1.831 -0.014 -0.017 -0.017

**CC(=O)C/C(C)=C\OC(F)(F)F**

atom x y z Fx Fy Fz
C1 -0.056 -0.964 2.327 0.034 0.002 -0.004
C2 -1.037 -1.338 1.251 -0.055 0.013 -0.041
O3 -2.196 -1.595 1.484 -0.033 -0.002 0.032
C4 -0.505 -1.340 -0.176 -3.390 0.929 0.030
C5 -0.675 0.040 -0.751 -0.099 0.006 0.006
C6 -2.050 0.435 -1.191 0.038 0.044 0.013
C7 0.333 0.902 -0.830 0.002 0.008 -0.004
O8 1.598 0.542 -0.365 -0.002 -0.018 0.014
C9 2.609 1.336 -0.759 0.027 -0.024 -0.030
F10 2.463 2.591 -0.326 -0.005 0.013 0.004
F11 3.728 0.848 -0.260 -0.017 0.010 -0.006
F12 2.720 1.395 -2.086 -0.003 -0.003 0.029
H13 -0.571 -0.818 3.270 -0.004 -0.002 0.007
H14 0.679 -1.764 2.429 -0.004 0.001 0.001
H15 0.493 -0.066 2.044 -0.008 0.001 0.002
H16 0.460 -1.609 -0.186 3.601 -0.986 -0.037
H17 -1.095 -2.051 -0.752 -0.052 0.023 0.008
H18 -2.084 1.474 -1.514 -0.006 -0.003 -0.003
H19 -2.762 0.296 -0.378 -0.010 0.001 0.012
H20 -2.378 -0.197 -2.015 -0.010 -0.017 -0.026
H21 0.246 1.907 -1.215 -0.002 0.004 -0.004

**C=C(C)BCC(F)F**

atom x y z Fx Fy Fz
C1 0.888 2.297 -0.775 -0.014 0.008 0.051
C2 0.525 1.001 -0.769 0.140 0.215 -0.323
C3 0.573 0.181 -2.030 1.342 1.952 -2.659
B4 0.062 0.396 0.575 -0.013 -0.060 -0.018
C5 -0.304 -1.122 0.724 -0.020 0.003 0.002
C6 -1.109 -1.452 1.942 -0.034 -0.008 -0.034
F7 -2.334 -0.855 1.859 0.015 -0.003 0.004
F8 -1.341 -2.793 2.033 0.009 0.013 0.004
H9 1.231 2.797 -1.675 -0.006 -0.040 0.006
H10 0.845 2.887 0.131 -0.003 0.002 0.024
H11 1.102 0.921 -3.115 -1.681 -2.371 3.397
H12 -0.426 -0.160 -2.307 0.075 0.160 -0.239
H13 1.183 -0.712 -1.896 0.154 0.133 -0.216
H14 0.037 1.107 1.536 0.008 0.005 -0.024
H15 0.650 -1.661 0.794 0.013 -0.012 -0.002
H16 -0.813 -1.528 -0.154 0.005 -0.001 0.012
H17 -0.652 -1.133 2.877 0.011 0.003 0.018

**O=C/C=C\C=N\c1ccco1**

atom x y z Fx Fy Fz
O1 0.917 3.321 3.421 -0.004 0.011 -0.006
C2 0.635 2.570 2.510 0.028 -0.033 0.035
C3 -0.195 2.990 1.376 -0.014 -0.007 -0.026
C4 -0.549 2.202 0.340 0.070 -0.029 0.100
C5 -0.181 0.812 0.160 1.340 -1.186 1.572
N6 -0.602 0.199 -0.893 0.126 0.001 0.204
C7 -0.270 -1.112 -1.087 -0.004 -0.027 -0.021
C8 -0.609 -1.940 -2.116 0.007 0.009 0.027
C9 -0.010 -3.202 -1.831 0.020 -0.003 0.026
C10 0.648 -3.049 -0.654 -0.021 0.016 -0.027
O11 0.506 -1.783 -0.179 -0.021 -0.027 -0.040
H12 1.006 1.533 2.514 -0.010 0.045 0.010
H13 -0.530 4.018 1.414 -0.001 -0.001 -0.003
H14 -1.167 2.607 -0.451 -0.001 -0.009 -0.010
H15 0.495 0.258 0.975 -1.516 1.241 -1.837
H16 -1.213 -1.660 -2.960 -0.002 -0.004 -0.004
H17 -0.059 -4.103 -2.416 -0.002 0.005 -0.005
H18 1.238 -3.713 -0.050 0.004 -0.001 0.005

**CC#CC#CCCC**

atom x y z Fx Fy Fz
C1 -0.989 4.532 0.624 5.981 -0.059 1.181
C2 -0.453 3.184 0.476 0.065 0.047 0.021
C3 -0.010 2.065 0.353 0.037 -0.089 -0.010
C4 0.496 0.796 0.218 -0.005 0.018 0.007
C5 0.955 -0.319 0.104 -0.006 0.013 0.001
C6 1.474 -1.678 -0.020 -0.002 -0.004 -0.008
C7 0.380 -2.741 0.117 0.006 -0.007 -0.010
C8 -0.660 -2.651 -0.989 0.002 0.008 0.000
H9 -0.496 5.217 -0.063 0.103 0.005 0.028
H10 -1.928 4.542 0.438 -6.281 0.072 -1.243
H11 -0.836 4.896 1.638 0.103 0.006 0.018
H12 2.241 -1.831 0.741 0.008 -0.005 0.002
H13 1.965 -1.783 -0.991 0.000 -0.005 0.006
H14 -0.099 -2.629 1.091 -0.001 -0.002 0.002
H15 0.856 -3.723 0.105 -0.006 0.012 -0.003
H16 -1.147 -1.677 -0.983 -0.003 0.005 0.005
H17 -0.197 -2.786 -1.967 -0.001 -0.008 0.002
H18 -1.426 -3.415 -0.870 0.000 -0.006 -0.002

**N#Cc1ccc([C@H]2[C@H]3CCC[C@H]32)cc1**

atom x y z Fx Fy Fz
N1 -3.435 -4.414 0.426 0.010 0.020 -0.001
C2 -2.592 -3.632 0.285 0.002 -0.009 0.003
C3 -1.545 -2.668 0.109 -0.025 -0.015 0.004
C4 -0.706 -2.346 1.178 -0.003 -0.014 0.024
C5 0.305 -1.414 1.000 0.022 -0.001 -0.014
C6 0.495 -0.789 -0.235 -0.013 -0.033 0.007
C7 1.604 0.185 -0.425 -0.005 -0.034 -0.012
C8 1.426 1.568 -0.998 0.017 0.004 -0.023
C9 0.043 2.183 -1.028 -0.056 -0.078 -0.005
C10 -0.529 1.989 0.386 -1.266 -1.970 0.106
C11 0.693 1.897 1.315 -0.013 -0.093 0.001
C12 1.829 1.391 0.449 -0.013 0.030 0.029
C13 -0.344 -1.130 -1.297 0.018 0.001 -0.017
C14 -1.360 -2.060 -1.134 0.023 0.010 0.016
H15 -0.852 -2.827 2.135 0.000 0.011 -0.022
H16 0.957 -1.163 1.825 -0.004 -0.001 0.001
H17 2.525 -0.292 -0.740 0.004 0.006 -0.002
H18 2.149 1.893 -1.734 -0.009 0.002 0.005
H19 0.147 3.246 -1.253 -0.007 0.004 0.017
H20 -0.607 1.753 -1.792 0.013 0.006 0.010
H21 -1.195 2.803 0.670 -0.034 -0.104 -0.003
H22 -1.165 0.977 0.440 1.367 2.247 -0.108
H23 0.497 1.265 2.182 0.000 0.005 0.004
H24 0.964 2.886 1.688 -0.019 0.009 -0.009
H25 2.843 1.590 0.767 -0.002 0.000 -0.004
H26 -0.197 -0.657 -2.259 -0.002 -0.003 0.004
H27 -2.009 -2.320 -1.957 -0.007 0.001 -0.011

**N#C[C@H](CCl)c1ccc(Cl)cc1**

atom x y z Fx Fy Fz
N1 1.886 2.084 2.264 -0.016 -0.015 -0.003
C2 1.148 1.240 1.979 0.030 0.022 -0.001
C3 0.263 0.129 1.611 0.045 -0.001 0.032
C4 1.006 -1.175 1.935 -0.008 -0.026 0.001
Cl5 -0.067 -2.576 1.735 0.029 -0.001 0.012
C6 -0.158 0.213 0.161 -0.178 -0.089 0.366
C7 -1.452 -0.143 -0.205 -2.732 -1.118 2.815
C8 -1.841 -0.130 -1.539 -0.292 -0.115 0.205
C9 -0.919 0.243 -2.507 0.072 0.018 0.035
Cl10 -1.392 0.260 -4.170 -0.008 0.000 0.022
C11 0.376 0.608 -2.162 0.044 0.009 -0.030
C12 0.751 0.592 -0.825 -0.079 -0.014 -0.109
H13 -0.621 0.184 2.248 -0.020 0.002 -0.029
H14 1.851 -1.308 1.266 -0.005 0.003 0.006
H15 1.349 -1.174 2.966 -0.002 0.008 -0.015
H16 -2.376 -0.530 0.780 3.144 1.321 -3.338
H17 -2.843 -0.406 -1.827 0.004 0.005 -0.016
H18 1.074 0.905 -2.930 -0.013 -0.002 0.019
H19 1.754 0.892 -0.553 -0.014 -0.007 0.025

**C[Si](C)(C)/C=C/C=C\[N+](=O)[O-]**

atom x y z Fx Fy Fz
C1 -0.246 1.061 -1.999 -0.003 -0.019 0.013
Si2 -1.184 1.047 -0.388 -0.144 0.062 0.092
C3 -2.934 0.453 -0.652 0.007 0.000 -0.011
C4 -1.208 2.752 0.373 0.024 -0.021 -0.006
C5 -0.338 -0.123 0.799 -1.326 -0.486 3.151
C6 0.784 -0.814 0.514 -0.151 -0.075 0.382
C7 1.380 -1.707 1.491 0.084 -0.053 -0.010
C8 2.477 -2.475 1.423 -0.024 0.019 0.004
N9 3.361 -2.585 0.281 -0.023 -0.027 0.072
O10 4.336 -3.311 0.441 0.020 -0.005 -0.021
O11 3.108 -1.976 -0.749 -0.008 0.037 -0.052
H12 -0.721 1.745 -2.705 -0.002 -0.008 0.017
H13 -0.224 0.073 -2.458 0.002 -0.006 -0.004
H14 0.783 1.391 -1.860 0.024 0.008 0.000
H15 -2.951 -0.545 -1.089 -0.001 -0.001 0.001
H16 -3.485 0.417 0.289 0.007 -0.005 0.011
H17 -3.472 1.123 -1.324 0.004 0.003 -0.006
H18 -1.730 3.457 -0.275 0.001 0.001 -0.008
H19 -0.196 3.126 0.531 -0.008 0.003 0.002
H20 -1.718 2.747 1.337 0.001 -0.008 0.004
H21 -0.851 -0.302 1.990 1.547 0.520 -3.555
H22 1.267 -0.723 -0.447 -0.026 0.038 -0.045
H23 0.858 -1.768 2.440 -0.011 0.020 -0.022
H24 2.817 -3.095 2.234 0.002 0.003 -0.006